Conformers of C[C@H]1CCCC[C@@H]1NC(=O)Nc1cnno1, computed (gas phase, atoms numbered as in the SMILES, hydrogens last, from a machine-learned potential, ±0.4 kJ/mol)

conformer	shape	energy above the lowest (kJ/mol)
1	C6-C7-N8-C9 78°; C7-N8-C9-O10 9°; N8-C9-N11-C12 -179°; C9-N11-C12-C13 -4°; C1 on C2 equatorial; N8 on C7 equatorial	0.0
2	C6-C7-N8-C9 143°; C7-N8-C9-O10 174°; N8-C9-N11-C12 180°; C9-N11-C12-C13 1°; C1 on C2 equatorial; N8 on C7 equatorial	5.3
3	C6-C7-N8-C9 -68°; C7-N8-C9-O10 5°; N8-C9-N11-C12 -180°; C9-N11-C12-C13 -4°; C1 on C2 equatorial; N8 on C7 equatorial	5.4